**Reaction enthalpies from bond strengths, calculated (gas phase, 298.15 K, bond dissociation enthalpies in kJ/mol, from a machine-learned potential, ±2 kJ/mol)**

O=C(O)CNCF + water, O -> O=C(O)CNCO + hydrogen fluoride, F; broken C-F in O=C(O)CNCF 469, O-H in water, O 496; formed C-O in O=C(O)CNCO 390, F-H in hydrogen fluoride, F 570; ΔH 965 - 960 = 5 kJ/mol

O=C(O)CNCc1ccccc1 + hydrogen chloride, Cl -> O=C(O)CNC(Cl)c1ccccc1 + hydrogen, [H][H]; broken C-H in O=C(O)CNCc1ccccc1 342, Cl-H in hydrogen chloride, Cl 431; formed C-Cl in O=C(O)CNC(Cl)c1ccccc1 291, H-H in hydrogen, [H][H] 435; ΔH 773 - 726 = 47 kJ/mol